Enthalpies of isomers (computed, gas phase, 298.15 K):

C14H26N2 (±3 kJ/mol)

| isomer | relative enthalpy (kJ/mol) |
| --- | --- |
| CC(C)[C@H]1C[C@H]2C[C@@H]3NCCC[C@H]3N[C@H]2C1 | 0 |
| C1CN[C@H]2CCC[C@H]3CNCC[C@@H]3C[C@@H]2C1 | 45 |
| C1CC[C@H]2NC[C@H]3CCCC[C@@H]3C[C@@H]2NC1 | 51 |
| C[C@H]1C[C@@]23CCC[C@H]2N[C@H](C(C)(C)C)[C@H]3N1 | 52 |
| C1CC[C@H]2[C@H]3CCN[C@@H]3CCCC[C@@H]2NC1 | 89 |
| C1CC[C@H]2C[C@@H](NCC3CCC3)C[C@H]2NC1 | 136 |
| C=CN1C[C@H](CC)CC[C@H]2[C@@H]1CN2C(C)C | 169 |
| C(C[C@H]1CCN1)CN1CC[C@@H]2CC[C@H]2CC1 | 235 |

C6H11F (±0.7 kJ/mol)

| isomer | relative enthalpy (kJ/mol) |
| --- | --- |
| C[C@H]1CCC[C@H]1F | 0 |
| C[C@H]1CCC[C@@H]1F | 1 |

C13H21N7OS (±1.3 kJ/mol)

| isomer | relative enthalpy (kJ/mol) |
| --- | --- |
| Nc1cnc([C@H](N)C(=O)N[C@H]2CC[C@@H]3SCCC[C@H]3N2)nn1 | 0 |
| Nc1cnc([C@H](N)C(=O)N[C@H]2CC[C@@H]3SCCC[C@@H]3N2)nn1 | 3 |
| Nc1cnc([C@H](N)C(=O)N[C@@H]2CC[C@H]3SCCC[C@H]3N2)nn1 | 10 |
| Nc1cnc([C@H](N)C(=O)N[C@H]2CC[C@H]3SCCC[C@H]3N2)nn1 | 23 |

C13H15NO (±1 kJ/mol)

| isomer | relative enthalpy (kJ/mol) |
| --- | --- |
| C#CC/C=C/N(C)COc1ccccc1 | 0 |
| C#CC/C=C\N(C)COc1ccccc1 | 14 |

C11H18ClNO2 (±1 kJ/mol)

| isomer | relative enthalpy (kJ/mol) |
| --- | --- |
| CC(=O)N[C@H]1C[C@H]2CCCOC[C@H]2[C@H]1Cl | 0 |
| CC(=O)N[C@H]1C[C@H]2CCCOC[C@H]2[C@@H]1Cl | 2 |
| CC(=O)N[C@H]1C[C@H]2CCCOC[C@@H]2[C@H]1Cl | 5 |
| CC(=O)N[C@H]1C[C@H]2CCCOC[C@@H]2[C@@H]1Cl | 14 |

C7H12O3 (±1.9 kJ/mol)

| isomer | relative enthalpy (kJ/mol) |
| --- | --- |
| CC[C@H]1OCC[C@@H]1C(=O)O | 0 |
| CC[C@H]1CO[C@H](C(=O)O)C1 | 8 |
| CC(=O)OC(C)(C)CC=O | 11 |
| CC(C)[C@H]1C(=O)OC[C@H]1O | 12 |
| CC/C=C\OCOC(C)=O | 91 |
| O=C(CC1CCC1)C(O)O | 116 |
| C=CO[C@H](/C=C\O)COC | 243 |
| CC#CC(CO)(OC)OC | 294 |

C9H14Si (±1.9 kJ/mol)

| isomer | relative enthalpy (kJ/mol) |
| --- | --- |
| CC[SiH2]c1ccc(C)cc1 | 0 |
| Cc1ccc(CC[SiH3])cc1 | 27 |
| [SiH3]CCCc1ccccc1 | 35 |
| CC#CC=C=C[Si](C)(C)C | 206 |
| C#CCC=C=C[Si](C)(C)C | 231 |
| [SiH3]/C=C/C=C/C=C/C1CC1 | 259 |

C13H15ClO2 (±1.1 kJ/mol)

| isomer | relative enthalpy (kJ/mol) |
| --- | --- |
| C=C[C@H](CO)OC/C=C/c1ccc(Cl)cc1 | 0 |
| C=C[C@H](CO)OC/C=C\c1ccc(Cl)cc1 | 6 |